Conformers (computed, isolated molecules, atoms numbered as in the SMILES, hydrogens last, machine-learned potential, ±0.1 kcal/mol):

**CO[C@@]1([C@@H](O)c2c(C(=O)O)ccc3nncnc23)CCC[C@H](Cl)C1**

conformer: shape, energy above the lowest (kcal/mol)
- 1: C1-O2-C3-C4 -82°; O2-C3-C4-O5 165°; C3-C4-O5-H29 82°; C3-C4-C6-C7 85°; C6-C7-C8-O9 42°; O2 on C3 axial; C4 on C3 equatorial; Cl23 on C22 equatorial; hydrogen bond O5-H···N17 1.86 Å, 0.00
- 2: C1-O2-C3-C4 97°; O2-C3-C4-O5 -178°; C3-C4-O5-H29 84°; C3-C4-C6-C7 84°; C6-C7-C8-O9 45°; O2 on C3 axial; C4 on C3 equatorial; Cl23 on C22 equatorial; hydrogen bond O5-H···N17 1.90 Å, 1.10
- 3: C1-O2-C3-C4 71°; O2-C3-C4-O5 48°; C3-C4-O5-H29 -28°; C3-C4-C6-C7 -97°; C6-C7-C8-O9 85°; O2 on C3 axial; C4 on C3 equatorial; Cl23 on C22 equatorial; hydrogen bond O5-H···O2 2.04 Å, 1.19
- 4: C1-O2-C3-C4 -67°; O2-C3-C4-O5 74°; C3-C4-O5-H29 80°; C3-C4-C6-C7 92°; C6-C7-C8-O9 40°; O2 on C3 axial; C4 on C3 equatorial; Cl23 on C22 equatorial; hydrogen bond O5-H···N17 1.91 Å, 2.26

**CO[C@@]1([C@H](O)c2c(C(=O)O)ccc3nncnc23)CCC[C@@H](Cl)C1**

- 1: C1-O2-C3-C4 -105°; O2-C3-C4-O5 -179°; C3-C4-O5-H29 -85°; C3-C4-C6-C7 -84°; C6-C7-C8-O9 -46°; O2 on C3 axial; C4 on C3 equatorial; Cl23 on C22 axial; hydrogen bond O5-H···N17 1.90 Å, 0.00
- 2: C1-O2-C3-C4 75°; O2-C3-C4-O5 179°; C3-C4-O5-H29 -85°; C3-C4-C6-C7 75°; C6-C7-C8-O9 36°; O2 on C3 axial; C4 on C3 equatorial; Cl23 on C22 axial; hydrogen bond O5-H···O9 1.77 Å, 1.68
- 3: C1-O2-C3-C4 -172°; O2-C3-C4-O5 70°; C3-C4-O5-H29 -73°; C3-C4-C6-C7 70°; C6-C7-C8-O9 -133°, 3.15
- 4: C1-O2-C3-C4 100°; O2-C3-C4-O5 90°; C3-C4-O5-H29 -74°; C3-C4-C6-C7 71°; C6-C7-C8-O9 43°; hydrogen bond O5-H···O9 1.76 Å, 4.22
- 5: C1-O2-C3-C4 63°; O2-C3-C4-O5 -80°; C3-C4-O5-H29 -76°; C3-C4-C6-C7 -102°; C6-C7-C8-O9 31°; hydrogen bond O5-H···N17 1.97 Å, 4.93